Conformers (calculated, isolated molecules, atoms numbered as in the SMILES, hydrogens last, ±0.1 kcal/mol)

CC(=O)Nc1ccc2c(Br)c[nH]c2c1:

conformer: shape, energy above the lowest (kcal/mol)
- 1: C1-C2-N4-C5 176°; C2-N4-C5-C6 -176°, 0.00
- 2: C1-C2-N4-C5 -176°; C2-N4-C5-C6 -5°, 2.18
- 3: C1-C2-N4-C5 0°; C2-N4-C5-C6 -130°, 3.33
- 4: C1-C2-N4-C5 0°; C2-N4-C5-C6 0°, 5.44

CC(=O)Nc1ccc2c(N(C)C)c[nH]c2c1:

- 1: C1-C2-N4-C5 178°; C2-N4-C5-C6 -179°; C8-C9-N10-C11 64°, 0.00
- 2: C1-C2-N4-C5 177°; C2-N4-C5-C6 -179°; C8-C9-N10-C11 -169°, 0.03
- 3: C1-C2-N4-C5 176°; C2-N4-C5-C6 -177°; C8-C9-N10-C11 -64°, 0.08
- 4: C1-C2-N4-C5 177°; C2-N4-C5-C6 -179°; C8-C9-N10-C11 -63°, 2.06

CC(=O)Nc1ccc2c(OC(C)=O)c[nH]c2c1:

- 1: C1-C2-N4-C5 -180°; C2-N4-C5-C6 -179°; C8-C9-O10-C11 178°; C9-O10-C11-C12 -180°, 0.00
- 2: C1-C2-N4-C5 -177°; C2-N4-C5-C6 179°; C8-C9-O10-C11 -177°; C9-O10-C11-C12 -179°, 0.05
- 3: C1-C2-N4-C5 176°; C2-N4-C5-C6 -175°; C8-C9-O10-C11 -62°; C9-O10-C11-C12 -178°, 1.59
- 4: C1-C2-N4-C5 177°; C2-N4-C5-C6 6°; C8-C9-O10-C11 180°; C9-O10-C11-C12 180°, 1.90
- 5: C1-C2-N4-C5 176°; C2-N4-C5-C6 9°; C8-C9-O10-C11 70°; C9-O10-C11-C12 -177°, 3.69

CC(=O)Nc1ccc2c(S(C)(=O)=O)c[nH]c2c1:

- 1: C1-C2-N4-C5 -177°; C2-N4-C5-C6 177°; C8-C9-S10-C11 -78°, 0.00
- 2: C1-C2-N4-C5 -176°; C2-N4-C5-C6 176°; C8-C9-S10-C11 -78°, 0.04
- 3: C1-C2-N4-C5 178°; C2-N4-C5-C6 0°; C8-C9-S10-C11 -76°, 2.44
- 4: C1-C2-N4-C5 176°; C2-N4-C5-C6 12°; C8-C9-S10-C11 -75°, 2.45
- 5: C1-C2-N4-C5 0°; C2-N4-C5-C6 129°; C8-C9-S10-C11 -78°, 3.88

CC(=O)Nc1ccc2c(S)c[nH]c2c1:

- 1: C1-C2-N4-C5 -178°; C2-N4-C5-C6 180°; C8-C9-S10-H21 -78°, 0.00
- 2: C1-C2-N4-C5 -176°; C2-N4-C5-C6 176°; C8-C9-S10-H21 -78°, 0.04
- 3: C1-C2-N4-C5 177°; C2-N4-C5-C6 9°; C8-C9-S10-H21 -76°, 2.19
- 4: C1-C2-N4-C5 0°; C2-N4-C5-C6 128°; C8-C9-S10-H21 -78°, 3.27
- 5: C1-C2-N4-C5 178°; C2-N4-C5-C6 2°; C8-C9-S10-H21 179°, 4.62

CC(=O)Nc1ccc2c([N+](=O)[O-])c[nH]c2c1:

- 1: C1-C2-N4-C5 -176°; C2-N4-C5-C6 177°; C8-C9-N10-O11 0°, 0.00
- 2: C1-C2-N4-C5 -178°; C2-N4-C5-C6 0°; C8-C9-N10-O11 0°, 2.68
- 3: C1-C2-N4-C5 1°; C2-N4-C5-C6 -132°; C8-C9-N10-O11 1°, 4.11
- 4: C1-C2-N4-C5 0°; C2-N4-C5-C6 1°; C8-C9-N10-O11 180°, 5.97